**Calculated geometry (isolated molecules, Å, at the energy minimum)**

21
C10H9BrO
H -1.859 -2.644 2.471
C -0.826 -0.896 1.915
H 1.500 0.581 1.712
C -0.634 0.574 1.861
H -1.069 1.136 -3.130
H -0.062 -1.499 1.437
H 2.365 -0.683 -0.081
C -0.316 0.736 -2.466
C 1.610 -0.287 -0.748
H 0.706 2.110 1.295
Br -3.299 -0.834 3.378
H 0.615 -0.466 -3.984
C -0.298 1.122 -1.132
H 2.333 -1.374 -2.451
O -1.441 1.369 2.295
C 0.668 0.615 -0.260
C -1.830 -1.566 2.486
H -1.037 1.819 -0.758
C 0.630 -0.165 -2.946
C 1.593 -0.675 -2.085
C 0.651 1.028 1.190

Structure: O=C(/C=C\Br)Cc1ccccc1

20
C5H11NO3
H -1.468 -1.790 0.124
C -0.383 -2.551 2.363
H 1.806 2.306 -2.624
H 0.627 2.609 -0.343
N 0.571 0.540 -0.012
C 1.030 1.658 -2.214
C -0.717 0.181 -0.077
H -0.890 1.710 -2.197
H 1.141 0.016 0.629
H 0.489 -2.816 2.953
O -0.192 2.139 -2.714
H -1.957 -0.677 1.409
H -1.214 -2.312 3.032
O -1.562 0.722 -0.783
H 1.235 0.636 -2.552
C -1.115 -0.995 0.788
H 2.173 1.754 -0.397
H -0.667 -3.398 1.733
C 1.126 1.703 -0.692
O -0.034 -1.433 1.575

Structure: COCC(=O)NCCO

16
C6H5ClN2O2
N -1.103 -1.250 -0.109
C -1.983 1.169 0.743
C 2.056 0.228 -0.743
H 1.292 -1.710 -0.297
O 3.249 -0.328 -1.022
C 1.226 -0.703 0.106
H 0.093 1.718 0.907
O 1.740 1.325 -1.118
Cl -3.518 -2.135 -0.409
C -2.380 -0.912 0.016
H 1.692 -0.723 1.094
H -2.378 2.120 1.074
H 3.738 0.321 -1.544
C -0.620 0.948 0.661
N -2.888 0.238 0.422
C -0.215 -0.307 0.220

Structure: O=C(O)Cc1ccnc(Cl)n1

33
C11H14N4O3S
C 4.010 -2.303 -1.123
H -3.137 2.481 3.098
C -2.261 2.783 2.546
H 4.691 -3.106 -0.866
N 1.850 -1.469 -0.377
H 4.472 -1.340 -0.908
H -0.069 -2.319 -0.229
C -1.694 2.075 1.448
H 0.532 1.411 -1.185
C 1.971 -0.251 -1.172
H -4.943 2.006 1.043
H -3.906 -0.244 0.762
H 0.690 -1.929 1.313
O -4.345 1.632 0.391
N -3.612 0.648 1.145
N -0.610 2.665 0.959
C -0.013 -0.179 0.189
N -1.605 3.878 2.876
C 0.564 -1.589 0.288
S -0.351 4.002 1.847
H 0.436 0.449 0.958
C 2.735 -2.496 -0.340
H -1.288 0.241 -2.382
C -0.271 -0.184 -2.319
H 2.671 0.451 -0.715
O 0.105 -0.997 -3.129
H 2.298 -0.473 -2.187
O 2.498 -3.514 0.293
C -1.501 -0.140 0.313
C -2.229 0.825 0.897
H 3.798 -2.340 -2.192
H -2.044 -0.996 -0.078
C 0.560 0.320 -1.165

Structure: CC(=O)N1C[C@H](/C=C(/NO)c2cnsn2)[C@H](C=O)C1

33
C11H14N4O3S
C -0.834 1.077 0.587
H 1.136 1.495 4.302
C -0.819 -2.261 -1.711
C -0.662 -3.536 -2.326
O -2.767 0.245 1.728
H -0.942 1.991 -0.009
C 1.827 2.195 3.834
C 0.217 0.183 -0.113
O 3.411 1.673 2.109
H 0.173 -0.805 0.345
C -0.363 -0.991 -2.287
H -1.521 -1.867 -4.861
N 1.234 1.381 1.621
H 0.309 0.970 -2.159
H 2.719 2.296 4.442
N -0.273 -1.019 -3.700
C -0.192 1.392 1.931
C 1.523 0.867 0.292
H -0.458 0.624 2.660
H 1.327 3.162 3.770
N -1.156 -4.536 -1.621
H 0.066 -0.123 -4.030
C 2.242 1.729 2.461
C 0.041 0.083 -1.590
C -2.197 0.446 0.683
H -2.662 0.177 -0.279
H 1.770 1.681 -0.396
H -0.178 -3.718 -3.272
N -1.444 -2.328 -0.542
O -1.600 -1.133 -4.247
H -0.514 2.355 2.323
H 2.373 0.189 0.323
S -1.786 -3.892 -0.267

Structure: CC(=O)N1C[C@H](C=O)[C@@H](/C=C(/NO)c2cnsn2)C1